## Isomers (calculated, isolated molecules, 298.15 K)

### C8H12FN3O3S3 (±0.3 kcal/mol)

isomer,relative enthalpy (kcal/mol)
NS(=O)(=O)CC[C@]1(Sc2nnco2)CS[C@@H](F)C1,0.0
NS(=O)(=O)CC[C@]1(Sc2nnco2)CS[C@H](F)C1,0.2

### C15H22N4O3S (±1 kcal/mol)

isomer,relative enthalpy (kcal/mol)
CC(=O)[C@]12CCC[C@H](O[C@H](C)NC(=O)Nc3ncsn3)[C@H]1CC2,0.0
CN[C@H](N)O[C@@H]1Cc2cc(CN)cc(C#N)c2[C@@H](S(C)(=O)=O)C1,16.7
CNC(=O)[C@H](c1cccnn1)[C@]12CC[C@H](S(=O)(=O)CCN)[C@H]1C2,41.5
CN(C)c1cc(C=O)ccc1S(=O)(=O)[C@H]1NC[C@@H]2NCC[C@@H]2N1,45.3
CCO[C@H]1CCC[C@H](COc2sccc2[C@H](O)c2nnn[nH]2)C1,53.0
CC(=O)N[C@H]1[C@@H](S(C)(=O)=O)[C@H](C)CCCN1C#Cc1ccn[nH]1,54.3
O=C(Nc1nnon1)[C@H]1C[C@H]2CC[C@H]2[C@@H]1[C@@H](O)C1CCSCC1,73.0
O=C(Oc1cc(/N=N/C2CCCCCC2)on1)[C@H]1CNCSC1,77.8

### C14H12N2O7 (±0.3 kcal/mol)

isomer,relative enthalpy (kcal/mol)
Nc1c(O[C@H]2CO[C@@H](C(=O)O)O2)cc([N+](=O)[O-])c2ccccc12,0.0
Nc1c(O[C@H]2CO[C@H](C(=O)O)O2)cc([N+](=O)[O-])c2ccccc12,1.6

### C10H11BrO (±0.2 kcal/mol)

isomer,relative enthalpy (kcal/mol)
COC/C=C/c1cccc(Br)c1,0.0
COC/C=C\c1cccc(Br)c1,1.5